## Geometry and vibrations of O=[N+]([O-])[C@@H]1CC[C@@H](O)C[C@@H]1[N+](=O)[O-], C6H10N2O5 (computed, isolated molecules, Å, at the energy minimum)

23
O=[N+]([O-])[C@@H]1CC[C@@H](O)C[C@@H]1[N+](=O)[O-] C6H10N2O5
O -0.835 1.638 -1.741
N -0.229 2.011 -0.750
O 0.408 3.046 -0.662
C -0.244 1.140 0.487
C 1.189 0.734 0.813
C 1.732 -0.262 -0.205
C 0.845 -1.498 -0.289
O 0.774 -2.164 0.971
C -0.583 -1.130 -0.657
C -1.117 -0.090 0.313
N -2.536 0.307 -0.015
O -3.196 -0.459 -0.689
O -2.939 1.354 0.467
H -0.649 1.793 1.254
H 1.178 0.279 1.803
H 1.803 1.630 0.861
H 2.748 -0.552 0.069
H 1.793 0.198 -1.195
H 1.234 -2.181 -1.048
H 1.646 -2.496 1.192
H -0.616 -0.742 -1.672
H -1.207 -2.019 -0.612
H -1.201 -0.540 1.304

Vibrational wavenumbers, cm⁻¹: 32, 61, 107, 119, 156, 184, 231, 281, 316, 340, 364, 398, 455, 472, 514, 548, 629, 657, 690, 771, 801, 822, 858, 887, 916, 946, 963, 1008, 1034, 1049, 1098, 1132, 1149, 1176, 1227, 1244, 1272, 1305, 1324, 1361, 1368, 1373, 1385, 1398, 1403, 1411, 1419, 1433, 1487, 1489, 1500, 1614, 1618, 3032, 3044, 3072, 3077, 3086, 3100, 3133, 3140, 3155, 3842
Zero-point energy: 113.6 kcal/mol
Entropy at 298.15 K (vibrations below 60 cm^-1 counted as 60): 446.2 J/(mol K)
Rotational constants (GHz): 1.038, 0.821, 0.560